# Conformers of O=S(=O)(C1CCNCC1)[C@@H]1CCCCS[C@H]2NCCCC[C@@H]21 (computed, isolated molecules, atoms numbered as in the SMILES, hydrogens last, ±0.4 kJ/mol)

conformer: shape | ΔE (kJ/mol)
- 1: O1-S2-C4-C5 69°; O1-S2-C10-C11 -67°; S2 on C4 equatorial | 0.00
- 2: O1-S2-C4-C5 176°; O1-S2-C10-C11 41°; S2 on C4 equatorial | 0.14
- 3: O1-S2-C4-C5 -55°; O1-S2-C10-C11 31°; S2 on C4 equatorial | 5.19
- 4: O1-S2-C4-C5 156°; O1-S2-C10-C11 -62°; S2 on C4 equatorial | 9.24
- 5: O1-S2-C4-C5 -47°; O1-S2-C10-C11 -16°; S2 on C4 equatorial | 11.68